**Reaction energies, computed (gas phase, 298.15 K, ±3 kJ/mol)**

{"reaction": "CCCNC(=O)OCOC(C)=O + methane (C) = propane (CCC) + CNC(=O)OCOC(C)=O", "type": "exchange of groups with methane", "delta_h_kj_per_mol": 20, "gibbs_energy_of_reaction_kj_per_mol": 9, "log10_k": -1.6}
{"reaction": "CCCNC(=O)OCS + water (O) = CCCNC(=O)O + OCS", "type": "hydrolysis of the C(=O)-O bond", "delta_h_kj_per_mol": 13, "gibbs_energy_of_reaction_kj_per_mol": 5, "log10_k": -0.9}